Electron affinities of radicals, calculated (isolated molecules, 298.15 K, ±2 kJ/mol):

radical: anion, electron affinity (kJ/mol)
[CH2]C(=O)CNCN(C)C: [CH2-]C(=O)CNCN(C)C, 196.1
CC(=O)[CH]NCN(C)C: CC(=O)[CH-]NCN(C)C, 111.6
CC(=O)C[N]CN(C)C: CC(=O)C[N-]CN(C)C, 136.7
[CH2]C(=O)CNCNC(C)=O: [CH2-]C(=O)CNCNC(C)=O, 257.6
CC(=O)[CH]NCNC(C)=O: CC(=O)[CH-]NCNC(C)=O, 182.0
CC(=O)C[N]CNC(C)=O: CC(=O)C[N-]CNC(C)=O, 170.8
CC(=O)CNC[N]C(C)=O: CC(=O)CNC[N-]C(C)=O, 283.8
[CH2]C(=O)NCNCC(C)=O: [CH2-]C(=O)NCNCC(C)=O, 179.1
[CH2]C(=O)CNCO: [CH2-]C(=O)CNCO, 242.7
CC(=O)[CH]NCO: CC(=O)[CH-]NCO, 165.1
CC(=O)C[N]CO: CC(=O)C[N-]CO, 149.7